Deprotonation enthalpies (computed, gas phase, 298.15 K, from a machine-learned potential, ±0.5 kcal/mol)

**CNC(=O)CC(C)=O**

| ion formed | atom | deprotonation enthalpy (kcal/mol) |
| --- | --- | --- |
| CNC(=O)[CH-]C(C)=O | C | 341.6 |
| [CH2-]C(=O)CC(=O)NC | C | 352.6 |
| C[N-]C(=O)CC(C)=O | N | 354.2 |

**CNC(=O)CC(C)C**

| ion formed | atom | deprotonation enthalpy (kcal/mol) |
| --- | --- | --- |
| C[N-]C(=O)CC(C)C | N | 360.0 |
| CNC(=O)[CH-]C(C)C | C | 376.0 |

**CNC(=O)CC(F)(F)F**

| ion formed | atom | deprotonation enthalpy (kcal/mol) |
| --- | --- | --- |
| C[N-]C(=O)CC(F)(F)F | N | 351.6 |
| CNC(=O)[CH-]C(F)(F)F | C | 356.9 |

**CNC(=O)CC(F)F**

| ion formed | atom | deprotonation enthalpy (kcal/mol) |
| --- | --- | --- |
| C[N-]C(=O)CC(F)F | N | 352.0 |
| CNC(=O)[CH-]C(F)F | C | 359.6 |

**CNC(=O)CC1CC1**

| ion formed | atom | deprotonation enthalpy (kcal/mol) |
| --- | --- | --- |
| C[N-]C(=O)CC1CC1 | N | 360.4 |
| CNC(=O)[CH-]C1CC1 | C | 375.6 |

**CNC(=O)CC1CCC1**

| ion formed | atom | deprotonation enthalpy (kcal/mol) |
| --- | --- | --- |
| C[N-]C(=O)CC1CCC1 | N | 359.7 |
| CNC(=O)[CH-]C1CCC1 | C | 373.7 |

**CNC(=O)CCCl**

| ion formed | atom | deprotonation enthalpy (kcal/mol) |
| --- | --- | --- |
| C[N-]C(=O)CCCl | N | 353.8 |

**CNC(=O)CCN**

| ion formed | atom | deprotonation enthalpy (kcal/mol) |
| --- | --- | --- |
| C[N-]C(=O)CCN | N | 358.1 |
| CNC(=O)[CH-]CN | C | 373.6 |